Conformers of C/C(=C(/N)n1nnc(Br)n1)[Si](C)(C)C, calculated (isolated molecules, atoms numbered as in the SMILES, hydrogens last, machine-learned potential, ±0.4 kJ/mol)

| conformer | shape | energy above the lowest (kJ/mol) |
| --- | --- | --- |
| 1 | C2-C3-N4-H18 161°; C2-C3-N5-N6 40°; C1-C2-Si11-C12 -112° | 0.00 |
| 2 | C2-C3-N4-H18 -167°; C2-C3-N5-N6 150°; C1-C2-Si11-C12 -123° | 0.91 |